Computed vibrations (isolated molecules, harmonic)

C=C[C@H](N)C(=O)OCCc1ccccc1, C12H15NO2

Vibrational wavenumbers, cm⁻¹: 24, 29, 32, 53, 88, 97, 118, 197, 208, 260, 290, 301, 327, 347, 367, 411, 454, 507, 568, 605, 625, 629, 675, 712, 764, 769, 812, 838, 861, 883, 915, 928, 956, 971, 989, 1006, 1018, 1022, 1031, 1050, 1052, 1055, 1076, 1114, 1154, 1173, 1199, 1208, 1233, 1250, 1266, 1310, 1325, 1325, 1331, 1340, 1365, 1408, 1422, 1446, 1489, 1494, 1506, 1534, 1633, 1655, 1667, 1693, 1791, 3045, 3056, 3081, 3107, 3145, 3158, 3169, 3170, 3181, 3186, 3196, 3208, 3254, 3501, 3583
Zero-point energy: 6.837 eV
Entropy at 298.15 K (vibrations below 60 cm^-1 counted as 60): 513.5 J/(mol K)
Rotational constants (GHz): 1.759, 0.224, 0.213

O=C[C@H](Cl)/C=C/C1CCC1, C8H11ClO

Vibrational wavenumbers, cm⁻¹: 29, 59, 85, 95, 113, 186, 239, 304, 327, 347, 437, 478, 520, 644, 753, 784, 805, 846, 914, 940, 952, 991, 992, 996, 1042, 1080, 1092, 1141, 1186, 1206, 1220, 1229, 1258, 1259, 1260, 1272, 1284, 1314, 1332, 1402, 1407, 1482, 1492, 1517, 1710, 1786, 2955, 3057, 3058, 3066, 3071, 3120, 3124, 3127, 3132, 3138, 3157
Zero-point energy: 4.700 eV
Entropy at 298.15 K (vibrations below 60 cm^-1 counted as 60): 436.6 J/(mol K)
Rotational constants (GHz): 2.215, 0.448, 0.386